Computed positions (Å), relaxed molecules. Atoms in the order of the SMILES, hydrogens last

atom x y z
O1 -1.597 2.894 -0.730
N2 -1.025 2.130 -1.488
O3 -0.280 2.452 -2.399
C4 -1.235 0.654 -1.285
C5 0.049 0.020 -0.881
C6 0.192 -0.494 0.333
O7 1.390 -1.077 0.690
C8 1.437 -1.595 1.937
F9 0.541 -2.566 2.107
F10 1.197 -0.674 2.869
F11 2.641 -2.088 2.122
H12 -2.007 0.558 -0.528
H13 -1.586 0.284 -2.245
H14 0.864 -0.003 -1.590
H15 -0.582 -0.495 1.087

Bonds of each atom but hydrogen, with their lengths:
O1: N2 1.219
N2: O1 1.219, O3 1.220, C4 1.505
O3: N2 1.220
C4: N2 1.505, C5 1.488, H12 1.085, H13 1.087
C5: C4 1.488, C6 1.326, H14 1.080
C6: C5 1.326, O7 1.379, H15 1.081
O7: C6 1.379, C8 1.351
C8: O7 1.351, F9 1.332, F10 1.332, F11 1.314
F9: C8 1.332
F10: C8 1.332
F11: C8 1.314

Double bonds: O1=N2, C5=C6

SMILES: O=[N+]([O-])C/C=C/OC(F)(F)F

atom x y z
C1 -1.820 2.054 -0.086
O2 -0.464 1.640 0.114
P3 -0.076 0.127 -0.192
O4 -0.822 -0.448 -1.313
C5 -0.203 -0.783 1.330
Si6 0.109 -2.625 1.109
O7 1.488 0.234 -0.362
C8 1.998 0.801 -1.578
H9 -1.815 3.139 -0.092
H10 -2.447 1.698 0.731
H11 -2.196 1.669 -1.031
H12 0.488 -0.357 2.058
H13 -1.218 -0.646 1.709
H14 0.202 -3.237 2.449
H15 -1.005 -3.241 0.373
H16 1.377 -2.841 0.390
H17 3.061 0.589 -1.594
H18 1.833 1.877 -1.579
H19 1.510 0.348 -2.436

Bonds of each atom but hydrogen, with their lengths:
C1: O2 1.432, H9 1.085, H10 1.090, H11 1.087
O2: C1 1.432, P3 1.592
P3: O2 1.592, O4 1.464, C5 1.778, O7 1.577
O4: P3 1.464
C5: P3 1.778, Si6 1.881, H12 1.090, H13 1.092
Si6: C5 1.881, H14 1.476, H15 1.470, H16 1.474
O7: P3 1.577, C8 1.435
C8: O7 1.435, H17 1.084, H18 1.089, H19 1.086

Double bond: P3=O4

SMILES: COP(=O)(C[SiH3])OC

atom x y z
N1 -0.149 -0.943 0.680
C2 -0.210 -0.163 -0.528
S3 0.904 1.290 -0.654
H4 0.801 -1.236 0.863
H5 -0.444 -0.392 1.475
H6 0.074 -0.783 -1.375
H7 -1.228 0.176 -0.688
H8 0.252 2.054 0.230

Bonds of each atom but hydrogen, with their lengths:
N1: C2 1.439, H4 1.011, H5 1.011
C2: N1 1.439, S3 1.835, H6 1.087, H7 1.085
S3: C2 1.835, H8 1.338

SMILES: NCS